Bond lengths and angles, computed (gas phase, atoms numbered as in the SMILES, hydrogens last)

**CS[C@]1(NCc2cnon2)CC[C@](O)(OC(F)(F)F)CN1**

{"bond": "C1-S2", "length_angstrom": 1.805}
{"bond": "S2-C3", "length_angstrom": 1.855}
{"bond": "C3-N4", "length_angstrom": 1.458}
{"bond": "N4-C5", "length_angstrom": 1.456}
{"bond": "C5-C6", "length_angstrom": 1.495}
{"bond": "C6:C7", "length_angstrom": 1.422}
{"bond": "C7:N8", "length_angstrom": 1.299}
{"bond": "N8:O9", "length_angstrom": 1.370}
{"bond": "O9:N10", "length_angstrom": 1.372}
{"bond": "C3-C11", "length_angstrom": 1.529}
{"bond": "C11-C12", "length_angstrom": 1.522}
{"bond": "C12-C13", "length_angstrom": 1.514}
{"bond": "C13-O14", "length_angstrom": 1.384}
{"bond": "C13-O15", "length_angstrom": 1.454}
{"bond": "O15-C16", "length_angstrom": 1.335}
{"bond": "C16-F17", "length_angstrom": 1.346}
{"bond": "C16-F18", "length_angstrom": 1.321}
{"bond": "C16-F19", "length_angstrom": 1.340}
{"bond": "C13-C20", "length_angstrom": 1.526}
{"bond": "C20-N21", "length_angstrom": 1.454}
{"bond": "N21-C3", "length_angstrom": 1.447}
{"bond": "N10:C6", "length_angstrom": 1.301}
{"bond": "C1-H22", "length_angstrom": 1.087}
{"bond": "C1-H23", "length_angstrom": 1.088}
{"bond": "C1-H24", "length_angstrom": 1.087}
{"bond": "N4-H25", "length_angstrom": 1.013}
{"bond": "C5-H26", "length_angstrom": 1.094}
{"bond": "C5-H27", "length_angstrom": 1.090}
{"bond": "C7-H28", "length_angstrom": 1.075}
{"bond": "C11-H29", "length_angstrom": 1.092}
{"bond": "C11-H30", "length_angstrom": 1.088}
{"bond": "C12-H31", "length_angstrom": 1.089}
{"bond": "C12-H32", "length_angstrom": 1.089}
{"bond": "O14-H33", "length_angstrom": 0.960}
{"bond": "C20-H34", "length_angstrom": 1.093}
{"bond": "C20-H35", "length_angstrom": 1.090}
{"bond": "N21-H36", "length_angstrom": 1.012}

{"angle": "C1-S2-C3", "value_degrees": 106.1}
{"angle": "S2-C3-N4", "value_degrees": 109.6}
{"angle": "S2-C3-C11", "value_degrees": 112.1}
{"angle": "S2-C3-N21", "value_degrees": 108.9}
{"angle": "N4-C3-C11", "value_degrees": 114.0}
{"angle": "N4-C3-N21", "value_degrees": 103.5}
{"angle": "C11-C3-N21", "value_degrees": 108.2}
{"angle": "C3-N4-C5", "value_degrees": 117.8}
{"angle": "N4-C5-C6", "value_degrees": 112.2}
{"angle": "C5-C6-C7", "value_degrees": 129.4}
{"angle": "C5-C6-N10", "value_degrees": 122.1}
{"angle": "C7-C6-N10", "value_degrees": 108.4}
{"angle": "C6-C7-N8", "value_degrees": 109.1}
{"angle": "C7-N8-O9", "value_degrees": 105.7}

**CS[C@]1(NCc2cnon2)CC[C@@](O)(OC(F)(F)F)CN1**

{"bond": "C1-S2", "length_angstrom": 1.801}
{"bond": "S2-C3", "length_angstrom": 1.850}
{"bond": "C3-N4", "length_angstrom": 1.444}
{"bond": "N4-C5", "length_angstrom": 1.455}
{"bond": "C5-C6", "length_angstrom": 1.500}
{"bond": "C6:C7", "length_angstrom": 1.422}
{"bond": "C7:N8", "length_angstrom": 1.300}
{"bond": "N8:O9", "length_angstrom": 1.368}
{"bond": "O9:N10", "length_angstrom": 1.372}
{"bond": "C3-C11", "length_angstrom": 1.531}
{"bond": "C11-C12", "length_angstrom": 1.530}
{"bond": "C12-C13", "length_angstrom": 1.521}
{"bond": "C13-O14", "length_angstrom": 1.391}
{"bond": "C13-O15", "length_angstrom": 1.452}
{"bond": "O15-C16", "length_angstrom": 1.334}
{"bond": "C16-F17", "length_angstrom": 1.348}
{"bond": "C16-F18", "length_angstrom": 1.321}
{"bond": "C16-F19", "length_angstrom": 1.338}
{"bond": "C13-C20", "length_angstrom": 1.521}
{"bond": "C20-N21", "length_angstrom": 1.454}
{"bond": "N21-C3", "length_angstrom": 1.459}
{"bond": "N10:C6", "length_angstrom": 1.302}
{"bond": "C1-H22", "length_angstrom": 1.087}
{"bond": "C1-H23", "length_angstrom": 1.087}
{"bond": "C1-H24", "length_angstrom": 1.089}
{"bond": "N4-H25", "length_angstrom": 1.011}
{"bond": "C5-H26", "length_angstrom": 1.088}
{"bond": "C5-H27", "length_angstrom": 1.091}
{"bond": "C7-H28", "length_angstrom": 1.075}
{"bond": "C11-H29", "length_angstrom": 1.090}
{"bond": "C11-H30", "length_angstrom": 1.091}
{"bond": "C12-H31", "length_angstrom": 1.091}
{"bond": "C12-H32", "length_angstrom": 1.088}
{"bond": "O14-H33", "length_angstrom": 0.961}
{"bond": "C20-H34", "length_angstrom": 1.088}
{"bond": "C20-H35", "length_angstrom": 1.087}
{"bond": "N21-H36", "length_angstrom": 1.013}

{"angle": "C1-S2-C3", "value_degrees": 101.1}
{"angle": "S2-C3-N4", "value_degrees": 115.3}
{"angle": "S2-C3-C11", "value_degrees": 111.0}
{"angle": "S2-C3-N21", "value_degrees": 102.1}
{"angle": "N4-C3-C11", "value_degrees": 108.2}
{"angle": "N4-C3-N21", "value_degrees": 107.7}
{"angle": "C11-C3-N21", "value_degrees": 112.6}
{"angle": "C3-N4-C5", "value_degrees": 116.0}
{"angle": "N4-C5-C6", "value_degrees": 114.1}
{"angle": "C5-C6-C7", "value_degrees": 130.5}
{"angle": "C5-C6-N10", "value_degrees": 121.6}
{"angle": "C7-C6-N10", "value_degrees": 108.0}
{"angle": "C6-C7-N8", "value_degrees": 109.3}
{"angle": "C7-N8-O9", "value_degrees": 105.6}

**CSC1(NN)CC1**

{"bond": "C1-S2", "length_angstrom": 1.802}
{"bond": "S2-C3", "length_angstrom": 1.792}
{"bond": "C3-N4", "length_angstrom": 1.433}
{"bond": "N4-N5", "length_angstrom": 1.424}
{"bond": "C3-C6", "length_angstrom": 1.500}
{"bond": "C6-C7", "length_angstrom": 1.508}
{"bond": "C7-C3", "length_angstrom": 1.500}
{"bond": "C1-H8", "length_angstrom": 1.088}
{"bond": "C1-H9", "length_angstrom": 1.087}
{"bond": "C1-H10", "length_angstrom": 1.088}
{"bond": "N4-H11", "length_angstrom": 1.011}
{"bond": "N5-H12", "length_angstrom": 1.019}
{"bond": "N5-H13", "length_angstrom": 1.011}
{"bond": "C6-H14", "length_angstrom": 1.079}
{"bond": "C6-H15", "length_angstrom": 1.079}
{"bond": "C7-H16", "length_angstrom": 1.079}
{"bond": "C7-H17", "length_angstrom": 1.079}

{"angle": "C1-S2-C3", "value_degrees": 99.3}
{"angle": "S2-C3-N4", "value_degrees": 118.9}
{"angle": "S2-C3-C6", "value_degrees": 118.2}
{"angle": "S2-C3-C7", "value_degrees": 115.1}
{"angle": "N4-C3-C6", "value_degrees": 115.0}
{"angle": "N4-C3-C7", "value_degrees": 115.9}
{"angle": "C6-C3-C7", "value_degrees": 60.3}
{"angle": "C3-N4-N5", "value_degrees": 114.9}
{"angle": "C3-C6-C7", "value_degrees": 59.8}
{"angle": "C6-C7-C3", "value_degrees": 59.9}